Vibrations (calculated, gas phase, harmonic)

**C#CC[C@H]1COC(=O)[C@H]1Br, C7H7BrO2**

Vibrational wavenumbers, cm⁻¹: 60, 82, 97, 153, 176, 206, 277, 333, 400, 447, 507, 589, 653, 663, 691, 693, 768, 868, 877, 940, 964, 1052, 1071, 1114, 1125, 1188, 1200, 1225, 1256, 1276, 1303, 1359, 1382, 1416, 1484, 1524, 1857, 2179, 3035, 3055, 3064, 3103, 3156, 3168, 3462
Zero-point energy: 79.3 kcal/mol
Entropy at 298.15 K (vibrations below 60 cm^-1 counted as 60): 418.4 J/(mol K)
Rotational constants (GHz): 1.373, 0.689, 0.501

**C#CC[C@H]1COC(=O)[C@@H]1Br, C7H7BrO2**

Vibrational wavenumbers, cm⁻¹: 49, 72, 121, 146, 198, 216, 277, 334, 363, 415, 538, 611, 642, 654, 670, 701, 798, 874, 906, 912, 950, 1053, 1072, 1105, 1142, 1168, 1208, 1247, 1255, 1268, 1342, 1359, 1377, 1422, 1481, 1531, 1866, 2177, 3049, 3064, 3070, 3089, 3092, 3141, 3458
Zero-point energy: 79.3 kcal/mol
Entropy at 298.15 K (vibrations below 60 cm^-1 counted as 60): 417.2 J/(mol K)
Rotational constants (GHz): 1.154, 0.783, 0.549

**FCC#CBr, C3H2BrF**

Vibrational wavenumbers, cm⁻¹: 101, 157, 289, 331, 410, 615, 1030, 1035, 1094, 1276, 1411, 1508, 2282, 3070, 3119
Zero-point energy: 25.3 kcal/mol
Entropy at 298.15 K (vibrations below 60 cm^-1 counted as 60): 327.0 J/(mol K)
Rotational constants (GHz): 28.233, 0.885, 0.863